## Enthalpies of isomers of C15H21N3O2, computed (isolated molecules, 298.15 K, machine-learned potential, ±0.013 eV)

isomer,ΔH relative to the lowest isomer listed (eV)
c1cc(O[C@]23CCC[C@H]2C[C@@H]2CCCC[C@H]2O3)nnn1,0.000
c1cc(O[C@]23CCC[C@H]2C[C@H]2CCCC[C@@H]2O3)nnn1,0.147
c1cc(O[C@]23CCC[C@H]2C[C@@H]2CCCC[C@@H]2O3)nnn1,0.190
c1cc(O[C@]23CCC[C@@H]2C[C@H]2CCCC[C@@H]2O3)nnn1,0.259